## Conformers, calculated (isolated molecules, atoms numbered as in the SMILES, hydrogens last, from a machine-learned potential, ±0.1 kcal/mol)

### O=C(Nc1ccccc1)[C@H]1CCCC[C@H]2C[C@H]3SCNC[C@@H]3C[C@@H]21

conformer: shape | ΔE (kcal/mol)
1: O1-C2-N3-C4 1°; C2-N3-C4-C5 2°; O1-C2-C10-C11 -75°; C14 on C15 equatorial; S18 on C17 equatorial; C21 on C22 equatorial; C10 on C24 equatorial; C16 on C17 equatorial; C23 on C22 equatorial | 0.00
2: O1-C2-N3-C4 -1°; C2-N3-C4-C5 1°; O1-C2-C10-C11 -74°; C14 on C15 equatorial; S18 on C17 equatorial; C21 on C22 equatorial; C10 on C24 equatorial; C16 on C17 equatorial; C23 on C22 equatorial | 0.01
3: O1-C2-N3-C4 0°; C2-N3-C4-C5 -174°; O1-C2-C10-C11 112°; C14 on C15 equatorial; S18 on C17 equatorial; C21 on C22 equatorial; C10 on C24 equatorial; C16 on C17 equatorial; C23 on C22 equatorial | 1.32
4: O1-C2-N3-C4 0°; C2-N3-C4-C5 -179°; O1-C2-C10-C11 -74°; C14 on C15 equatorial; S18 on C17 equatorial; C21 on C22 equatorial; C10 on C24 equatorial; C16 on C17 equatorial; C23 on C22 equatorial | 2.93
5: O1-C2-N3-C4 -2°; C2-N3-C4-C5 0°; O1-C2-C10-C11 -60°; C14 on C15 equatorial; S18 on C17 equatorial; C21 on C22 equatorial; C10 on C24 equatorial; C16 on C17 equatorial; C23 on C22 equatorial | 3.28

### O=C(Nc1ccccc1)[C@H]1CCCC[C@H]2C[C@@H]3SCNC[C@H]3C[C@H]21

1: O1-C2-N3-C4 -4°; C2-N3-C4-C5 -174°; O1-C2-C10-C11 -23°; C14 on C15 axial; S18 on C17 equatorial; C21 on C22 equatorial; C10 on C24 equatorial; C16 on C17 equatorial; C23 on C22 equatorial | 0.00
2: O1-C2-N3-C4 -5°; C2-N3-C4-C5 5°; O1-C2-C10-C11 -34°; C14 on C15 axial; S18 on C17 equatorial; C21 on C22 equatorial; C10 on C24 equatorial; C16 on C17 equatorial; C23 on C22 equatorial | 1.38
3: O1-C2-N3-C4 3°; C2-N3-C4-C5 -1°; O1-C2-C10-C11 -83°; C14 on C15 axial; S18 on C17 equatorial; C21 on C22 equatorial; C10 on C24 equatorial; C16 on C17 equatorial; C23 on C22 equatorial | 1.60
4: O1-C2-N3-C4 3°; C2-N3-C4-C5 -2°; O1-C2-C10-C11 -92°; C14 on C15 axial; S18 on C17 equatorial; C21 on C22 equatorial; C10 on C24 equatorial; C16 on C17 equatorial; C23 on C22 equatorial | 2.58

### O=C(Nc1ccccc1)[C@H]1CCCC[C@H]2C[C@@H]3SCNC[C@@H]3C[C@@H]21

1: O1-C2-N3-C4 -5°; C2-N3-C4-C5 7°; O1-C2-C10-C11 -53°; C14 on C15 equatorial; S18 on C17 axial; C21 on C22 equatorial; C10 on C24 equatorial; C16 on C17 equatorial; C23 on C22 axial | 0.00
2: O1-C2-N3-C4 -9°; C2-N3-C4-C5 -162°; O1-C2-C10-C11 -49°; C14 on C15 equatorial; S18 on C17 axial; C21 on C22 equatorial; C10 on C24 equatorial; C16 on C17 equatorial; C23 on C22 axial | 0.04
3: O1-C2-N3-C4 1°; C2-N3-C4-C5 0°; O1-C2-C10-C11 -87°; C14 on C15 equatorial; S18 on C17 axial; C21 on C22 equatorial; C10 on C24 equatorial; C16 on C17 equatorial; C23 on C22 axial | 2.70
4: O1-C2-N3-C4 4°; C2-N3-C4-C5 -8°; O1-C2-C10-C11 -94°; C14 on C15 equatorial; S18 on C17 axial; C21 on C22 equatorial; C10 on C24 equatorial; C16 on C17 equatorial; C23 on C22 axial | 2.74